Computed bond strengths (gas phase, 298.15 K, from a machine-learned potential, ±0.5 kcal/mol):

COC(=O)COCOc1ccccc1:

| bond | radicals formed | bond dissociation enthalpy (kcal/mol) |
| --- | --- | --- |
| C-O | methyl radical, [CH3] + [O]C(=O)COCOc1ccccc1 | 89.2 |
| C-O | methoxy radical, C[O] + O=[C]COCOc1ccccc1 | 99.8 |
| C-C | CO[C]=O + [CH2]OCOc1ccccc1 | 89.5 |
| C-O | [CH2]C(=O)OC + [O]COc1ccccc1 | 80.0 |
| C-O | COC(=O)C[O] + [CH2]Oc1ccccc1 | 91.2 |
| C-O | [CH2]OCC(=O)OC + phenoxy radical, [O]c1ccccc1 | 70.7 |
| C-O | COC(=O)COC[O] + phenyl radical, [c]1ccccc1 | 99.6 |
| C-H | [CH2]OC(=O)COCOc1ccccc1 + hydrogen atom, [H] | 99.7 |
| C-H | COC(=O)[CH]OCOc1ccccc1 + hydrogen atom, [H] | 90.9 |
| C-H | COC(=O)CO[CH]Oc1ccccc1 + hydrogen atom, [H] | 98.8 |
| C-H | COC(=O)COCOc1[c]cccc1 + hydrogen atom, [H] | 113.3 |
| C-H | COC(=O)COCOc1c[c]ccc1 + hydrogen atom, [H] | 112.5 |
| C-H | COC(=O)COCOc1cc[c]cc1 + hydrogen atom, [H] | 113.6 |

NNC1CC(Cl)C1N:

| bond | radicals formed | bond dissociation enthalpy (kcal/mol) |
| --- | --- | --- |
| N-N | amino radical, [NH2] + [NH]C1CC(Cl)C1N | 64.3 |
| C-N | [NH]N + NC1[CH]CC1Cl | 70.8 |
| C-Cl | NNC1C[CH]C1N + chlorine atom, [Cl] | 88.0 |
| C-N | NNC1[CH]C(Cl)C1 + amino radical, [NH2] | 91.1 |
| N-H | [NH]NC1CC(Cl)C1N + hydrogen atom, [H] | 82.6 |
| N-H | N[N]C1CC(Cl)C1N + hydrogen atom, [H] | 78.1 |
| C-H | NN[C]1CC(Cl)C1N + hydrogen atom, [H] | 93.6 |
| C-H | NNC1[CH]C(Cl)C1N + hydrogen atom, [H] | 101.2 |
| C-H | NNC1C[C](Cl)C1N + hydrogen atom, [H] | 97.7 |
| C-H | NNC1CC(Cl)[C]1N + hydrogen atom, [H] | 94.0 |
| N-H | [NH]C1C(Cl)CC1NN + hydrogen atom, [H] | 101.1 |

C=CS(=O)(=O)CCC#N:

| bond | radicals formed | bond dissociation enthalpy (kcal/mol) |
| --- | --- | --- |
| C-S | vinyl radical, [CH]=C + N#CCC[S](=O)=O | 81.0 |
| C-S | C=C[S](=O)=O + [CH2]CC#N | 70.8 |
| C-C | [CH2]S(=O)(=O)C=C + [CH2]C#N | 83.9 |
| C-C | [CH2]CS(=O)(=O)C=C + [C]#N | 118.0 |
| C-H | [CH]=CS(=O)(=O)CCC#N + hydrogen atom, [H] | 111.4 |
| C-H | C=[C]S(=O)(=O)CCC#N + hydrogen atom, [H] | 111.8 |
| C-H | C=CS(=O)(=O)[CH]CC#N + hydrogen atom, [H] | 101.5 |
| C-H | C=CS(=O)(=O)C[CH]C#N + hydrogen atom, [H] | 92.1 |